**Computed geometry (isolated molecules, Å, at the energy minimum)**

20
C9H8Cl2O
H 0.08 -0.94 1.67
C 0.05 0.72 -1.35
H -3.22 -0.64 2.28
C 0.92 1.38 -2.19
Cl 3.34 2.36 -2.87
H 3.75 1.17 -0.33
C 2.71 1.04 -0.61
C 1.82 0.38 0.23
H 2.18 -0.01 1.18
C -2.58 -1.31 1.72
C 2.25 1.54 -1.82
H -0.98 0.59 -1.66
C 0.48 0.22 -0.12
H -2.29 -0.11 -0.09
H 0.58 1.77 -3.14
C -1.74 -0.58 0.72
C -0.41 -0.48 0.82
H -1.33 -2.69 2.15
O -1.87 -2.06 2.63
Cl -3.73 -2.36 0.78
SMILES: O[C@H](Cl)/C=C/c1ccc(Cl)cc1

13
C4H4F4O
F -0.60 0.77 2.09
H 1.11 -0.69 0.64
C -1.06 0.70 -0.23
H -1.96 1.14 -0.64
C -0.47 1.45 0.93
C 0.66 -1.14 -0.24
C -0.56 -0.42 -0.73
F -1.08 2.62 1.09
F 0.26 -2.41 0.15
H -1.04 -0.90 -1.57
H 2.37 -1.58 -0.97
O 1.54 -1.24 -1.29
F 0.83 1.69 0.77
SMILES: O[C@H](F)/C=C\C(F)(F)F

17
C6H9FO
O 0.20 -0.92 2.93
F -0.41 -2.74 1.73
C -0.65 -0.69 0.67
H 1.88 0.23 -1.39
H 0.33 1.02 1.35
C 1.18 0.99 -1.70
H -0.70 1.07 -2.90
H 1.06 -0.83 2.51
H -0.38 -0.53 -2.10
H -0.35 2.26 -0.76
C -0.20 0.53 -2.11
H 1.60 1.84 -2.21
C -0.09 0.51 0.49
C -0.68 -1.40 1.99
H -1.13 -1.21 -0.15
H -1.67 -1.37 2.45
C -0.01 1.23 -0.80
SMILES: O[C@H](F)/C=C/C1CC1